Geometry (calculated, gas phase, Å, at the energy minimum)

26
C10H14OS
C 1.293 -0.102 0.517
H 1.315 -3.601 -0.667
H 0.889 0.041 -1.573
C -0.879 -3.922 -0.763
C -1.479 2.117 0.842
C 0.122 -1.824 -0.856
H 1.482 3.260 -0.551
C 0.540 3.341 -0.010
H -2.128 2.790 0.281
C 0.763 1.049 0.937
H -0.925 -4.997 -0.694
C -1.984 -3.129 -0.872
H -0.113 4.029 -0.549
C -0.122 1.974 0.154
O 2.060 -0.912 1.316
H 0.751 3.777 0.969
H -1.974 1.152 0.934
H 2.067 -0.549 2.205
H -3.018 -3.427 -0.909
C 0.329 -3.170 -0.753
S -1.559 -1.472 -0.961
H 0.969 1.356 1.961
H -1.353 2.531 1.844
H -0.293 1.554 -0.839
H 2.106 -1.144 -1.125
C 1.142 -0.722 -0.840
SMILES: CC(C)/C=C(/O)Cc1cccs1